Calculated bonds broken and formed (gas phase, 298.15 K, bond dissociation enthalpies in kJ/mol, machine-learned potential, ±2 kJ/mol)

C=Cc1cccc(C(=O)NCCl)c1 + F (hydrogen fluoride) -> C=Cc1cccc(F)c1 + O=CNCCl: ΔH 74.6 kJ/mol
  broken: C-C in C=Cc1cccc(C(=O)NCCl)c1 427.5, F-H in F (hydrogen fluoride) 570.3
  formed: C-F in C=Cc1cccc(F)c1 528.9, C-H in O=CNCCl 394.3